# Calculated isomers (isolated molecules, 298.15 K)

## C11H10BN5O5 (±0.04 eV)

{"isomer": "Cc1c(Cc2nc(B(O)O)n[nH]2)cnc2noc(C(=O)O)c12", "enthalpy_above_the_lowest_of_these_ev": 0.000}
{"isomer": "Nc1nc(OC(=O)c2ccccn2)cc(B(O)O/C=N\\O)n1", "enthalpy_above_the_lowest_of_these_ev": 0.265}

## C7H9ClO (±0.018 eV)

{"isomer": "C#C[C@@H](Cl)CCC(C)=O", "enthalpy_above_the_lowest_of_these_ev": 0.000}
{"isomer": "C#CC[C@@H](CCl)CC=O", "enthalpy_above_the_lowest_of_these_ev": 0.181}

## C7H11NO (±0.008 eV)

{"isomer": "O/N=C/[C@H]1[C@H]2CCC[C@@H]12", "enthalpy_above_the_lowest_of_these_ev": 0.151}
{"isomer": "O/N=C/[C@@H]1[C@H]2CCC[C@@H]12", "enthalpy_above_the_lowest_of_these_ev": 0.000}

## C6H11ClO3S (±0.009 eV)

{"isomer": "CS(=O)(=O)[C@@H]1CCC[C@H](Cl)O1", "enthalpy_above_the_lowest_of_these_ev": 0.137}
{"isomer": "CS(=O)(=O)[C@@H]1CCC[C@@H](Cl)O1", "enthalpy_above_the_lowest_of_these_ev": 0.000}

## C11H16O3 (±0.01 eV)

{"isomer": "COC(=O)[C@@H]1CCC(=O)[C@@H](C2CC2)C1", "enthalpy_above_the_lowest_of_these_ev": 0.059}
{"isomer": "COC(=O)[C@@H]1CCC(=O)[C@H](C2CC2)C1", "enthalpy_above_the_lowest_of_these_ev": 0.000}

## C14H25N5O2S2 (±0.014 eV)

{"isomer": "C=C(S[C@@H](N)OC)c1nn[nH]c1S[C@@H]1CCCN[C@@H](OC)CC1", "enthalpy_above_the_lowest_of_these_ev": 0.055}
{"isomer": "C=C(S[C@@H](N)OC)c1nn[nH]c1S[C@H]1CCCN[C@@H](OC)CC1", "enthalpy_above_the_lowest_of_these_ev": 0.040}
{"isomer": "C=C(S[C@@H](N)OC)c1nn[nH]c1S[C@H]1CCCN[C@H](OC)CC1", "enthalpy_above_the_lowest_of_these_ev": 0.000}
{"isomer": "C=C(S[C@@H](N)OC)c1nn[nH]c1S[C@@H]1CCCN[C@H](OC)CC1", "enthalpy_above_the_lowest_of_these_ev": 0.033}

## C12H16 (±0.01 eV)

{"isomer": "C#C[C@@H](C=C)C[C@@H](C=C)C1CC1", "enthalpy_above_the_lowest_of_these_ev": 0.033}
{"isomer": "C#C[C@@H](C=C)C[C@H](C=C)C1CC1", "enthalpy_above_the_lowest_of_these_ev": 0.000}

## C6H12O2S (±0.008 eV)

{"isomer": "CS/C=C/OCCCO", "enthalpy_above_the_lowest_of_these_ev": 0.024}
{"isomer": "CS/C=C\\OCCCO", "enthalpy_above_the_lowest_of_these_ev": 0.000}